Conformers (computed, isolated molecules, atoms numbered as in the SMILES, hydrogens last, ±0.4 kJ/mol):

CS(=O)(=O)/C=C\[C@@H]1C[C@H]1C=O

conformer	shape	energy above the lowest (kJ/mol)
1	C1-S2-C5-C6 83°; C5-C6-C7-C8 -152°; C8-C9-C10-O11 22°	0.00
2	C1-S2-C5-C6 88°; C5-C6-C7-C8 -153°; C8-C9-C10-O11 22°	0.00
3	C1-S2-C5-C6 -78°; C5-C6-C7-C8 -153°; C8-C9-C10-O11 31°	0.75
4	C1-S2-C5-C6 135°; C5-C6-C7-C8 140°; C8-C9-C10-O11 23°	9.12

CS(=O)(=O)/C=C/[C@@H]1C[C@@H]1CC(=O)O

conformer	shape	energy above the lowest (kJ/mol)
1	C1-S2-C5-C6 100°; C5-C6-C7-C8 -157°; C8-C9-C10-C11 -145°; C9-C10-C11-O12 109°; C10-C11-O13-H25 178°	0.00
2	C1-S2-C5-C6 131°; C5-C6-C7-C8 -11°; C8-C9-C10-C11 -33°; C9-C10-C11-O12 64°; C10-C11-O13-H25 168°; hydrogen bond O13-H···O4 2.03 Å	0.15
3	C1-S2-C5-C6 112°; C5-C6-C7-C8 -150°; C8-C9-C10-C11 -148°; C9-C10-C11-O12 0°; C10-C11-O13-H25 180°	0.30
4	C1-S2-C5-C6 113°; C5-C6-C7-C8 -10°; C8-C9-C10-C11 -150°; C9-C10-C11-O12 7°; C10-C11-O13-H25 -178°	3.76
5	C1-S2-C5-C6 -120°; C5-C6-C7-C8 -179°; C8-C9-C10-C11 -140°; C9-C10-C11-O12 -26°; C10-C11-O13-H25 -177°	3.79

CS(=O)(=O)/C=C\[C@@H]1C[C@@H]1CC(=O)O

conformer	shape	energy above the lowest (kJ/mol)
1	C1-S2-C5-C6 100°; C5-C6-C7-C8 -152°; C8-C9-C10-C11 93°; C9-C10-C11-O12 4°; C10-C11-O13-H25 -179°	0.00
2	C1-S2-C5-C6 97°; C5-C6-C7-C8 -148°; C8-C9-C10-C11 -140°; C9-C10-C11-O12 123°; C10-C11-O13-H25 178°	0.08
3	C1-S2-C5-C6 144°; C5-C6-C7-C8 156°; C8-C9-C10-C11 93°; C9-C10-C11-O12 8°; C10-C11-O13-H25 -178°	6.52
4	C1-S2-C5-C6 86°; C5-C6-C7-C8 167°; C8-C9-C10-C11 -19°; C9-C10-C11-O12 0°; C10-C11-O13-H25 180°	7.15
5	C1-S2-C5-C6 132°; C5-C6-C7-C8 154°; C8-C9-C10-C11 -20°; C9-C10-C11-O12 -4°; C10-C11-O13-H25 179°	8.99

CS(=O)(=O)/C=C/[C@@H]1C[C@H]1S(C)(=O)=O

conformer	shape	energy above the lowest (kJ/mol)
1	C1-S2-C5-C6 -114°; C5-C6-C7-C8 -150°; C8-C9-S10-C11 149°	0.00
2	C1-S2-C5-C6 114°; C5-C6-C7-C8 -148°; C8-C9-S10-C11 -82°	0.34
3	C1-S2-C5-C6 -115°; C5-C6-C7-C8 83°; C8-C9-S10-C11 149°	8.95